# Computed conformers (isolated molecules, atoms numbered as in the SMILES, hydrogens last, ±0.1 kcal/mol)

## C=COCC(N)=O

conformer: shape | relative energy (kcal/mol)
1: C1-C2-O3-C4 0°; C2-O3-C4-C5 179°; O3-C4-C5-N6 -1°; C4-C5-N6-H13 -1° | 0.00
2: C1-C2-O3-C4 -5°; C2-O3-C4-C5 76°; O3-C4-C5-N6 26°; C4-C5-N6-H13 -12° | 0.57
3: C1-C2-O3-C4 -171°; C2-O3-C4-C5 82°; O3-C4-C5-N6 8°; C4-C5-N6-H13 179° | 1.97
4: C1-C2-O3-C4 177°; C2-O3-C4-C5 180°; O3-C4-C5-N6 1°; C4-C5-N6-H13 -179° | 2.24

## CC(=O)NCN(C=O)C[SiH3]

1: C1-C2-N4-C5 -176°; C2-N4-C5-N6 80°; N4-C5-N6-C7 68°; C5-N6-C7-O8 3°; C5-N6-C9-Si10 -73° | 0.00
2: C1-C2-N4-C5 -175°; C2-N4-C5-N6 84°; N4-C5-N6-C7 80°; C5-N6-C7-O8 0°; C5-N6-C9-Si10 107° | 0.88
3: C1-C2-N4-C5 -178°; C2-N4-C5-N6 85°; N4-C5-N6-C7 83°; C5-N6-C7-O8 0°; C5-N6-C9-Si10 106° | 0.92
4: C1-C2-N4-C5 -175°; C2-N4-C5-N6 80°; N4-C5-N6-C7 -97°; C5-N6-C7-O8 172°; C5-N6-C9-Si10 -77° | 1.30
5: C1-C2-N4-C5 178°; C2-N4-C5-N6 -79°; N4-C5-N6-C7 101°; C5-N6-C7-O8 -177°; C5-N6-C9-Si10 -89° | 2.01

## OCC[C@@]1(CCCc2ccccc2)CCCC[C@H]1C(F)(F)F

1: H23-O1-C2-C3 -180°; O1-C2-C3-C4 -177°; C2-C3-C4-C5 -52°; C3-C4-C5-C6 -56°; C4-C5-C6-C7 -179°; C3 on C4 equatorial; C5 on C4 axial; C19 on C18 axial | 0.00
2: H23-O1-C2-C3 -58°; O1-C2-C3-C4 -61°; C2-C3-C4-C5 -44°; C3-C4-C5-C6 -65°; C4-C5-C6-C7 163°; C3 on C4 equatorial; C5 on C4 axial; C19 on C18 axial | 0.04
3: H23-O1-C2-C3 -178°; O1-C2-C3-C4 176°; C2-C3-C4-C5 52°; C3-C4-C5-C6 56°; C4-C5-C6-C7 -179°; C3 on C4 equatorial; C5 on C4 axial; C19 on C18 axial | 0.47
4: H23-O1-C2-C3 176°; O1-C2-C3-C4 54°; C2-C3-C4-C5 42°; C3-C4-C5-C6 62°; C4-C5-C6-C7 -175°; C3 on C4 equatorial; C5 on C4 axial; C19 on C18 axial | 1.42
5: H23-O1-C2-C3 69°; O1-C2-C3-C4 -177°; C2-C3-C4-C5 -155°; C3-C4-C5-C6 72°; C4-C5-C6-C7 174°; C3 on C4 equatorial; C5 on C4 axial; C19 on C18 axial | 1.54